Conformers (computed, isolated molecules, atoms numbered as in the SMILES, hydrogens last, machine-learned potential, ±0.4 kJ/mol)

**O/N=C(\Cc1ccccc1)Cc1ccco1**

conformer: shape | energy above the lowest (kJ/mol)
1: H17-O1-N2-C3 -177°; N2-C3-C4-C5 -112°; C3-C4-C5-C6 64°; N2-C3-C11-C12 -129°; C3-C11-C12-C13 -118° | 0.0
2: H17-O1-N2-C3 -177°; N2-C3-C4-C5 -107°; C3-C4-C5-C6 -114°; N2-C3-C11-C12 -127°; C3-C11-C12-C13 -119° | 0.1
3: H17-O1-N2-C3 -178°; N2-C3-C4-C5 -104°; C3-C4-C5-C6 74°; N2-C3-C11-C12 -119°; C3-C11-C12-C13 88° | 1.4

**O/N=C(/Cc1ccccc1)OC(F)(F)F**

1: H16-O1-N2-C3 179°; N2-C3-C4-C5 -110°; C3-C4-C5-C6 52°; N2-C3-O11-C12 -132°; C3-O11-C12-F13 45° | 0.0
2: H16-O1-N2-C3 -180°; N2-C3-C4-C5 115°; C3-C4-C5-C6 113°; N2-C3-O11-C12 113°; C3-O11-C12-F13 -48° | 0.8
3: H16-O1-N2-C3 179°; N2-C3-C4-C5 -115°; C3-C4-C5-C6 -116°; N2-C3-O11-C12 -109°; C3-O11-C12-F13 -72° | 0.9
4: H16-O1-N2-C3 -179°; N2-C3-C4-C5 -118°; C3-C4-C5-C6 -104°; N2-C3-O11-C12 65°; C3-O11-C12-F13 -111° | 1.6

**O/N=C(\Cc1ccccc1)OC(F)(F)F**

1: H16-O1-N2-C3 177°; N2-C3-C4-C5 100°; C3-C4-C5-C6 -79°; N2-C3-O11-C12 -7°; C3-O11-C12-F13 -177° | 0.0
2: H16-O1-N2-C3 177°; N2-C3-C4-C5 102°; C3-C4-C5-C6 -67°; N2-C3-O11-C12 -8°; C3-O11-C12-F13 65° | 0.1
3: H16-O1-N2-C3 -178°; N2-C3-C4-C5 -99°; C3-C4-C5-C6 -86°; N2-C3-O11-C12 10°; C3-O11-C12-F13 57° | 0.3
4: H16-O1-N2-C3 -177°; N2-C3-C4-C5 -103°; C3-C4-C5-C6 -119°; N2-C3-O11-C12 10°; C3-O11-C12-F13 176° | 0.3

**O/N=C(\Cc1ccco1)c1ccc(Cl)cc1**

1: H17-O1-N2-C3 180°; N2-C3-C4-C5 92°; C3-C4-C5-C6 -8°; N2-C3-C10-C11 17° | 0.0
2: H17-O1-N2-C3 180°; N2-C3-C4-C5 92°; C3-C4-C5-C6 -14°; N2-C3-C10-C11 20° | 0.0
3: H17-O1-N2-C3 -179°; N2-C3-C4-C5 -83°; C3-C4-C5-C6 94°; N2-C3-C10-C11 -21° | 0.5
4: H17-O1-N2-C3 -178°; N2-C3-C4-C5 -92°; C3-C4-C5-C6 60°; N2-C3-C10-C11 -17° | 1.0

**O/N=C(\Cc1ccco1)c1ccc(F)cc1**

1: H17-O1-N2-C3 -180°; N2-C3-C4-C5 -92°; C3-C4-C5-C6 14°; N2-C3-C10-C11 -21° | 0.0
2: H17-O1-N2-C3 180°; N2-C3-C4-C5 91°; C3-C4-C5-C6 0°; N2-C3-C10-C11 -159° | 0.1
3: H17-O1-N2-C3 -180°; N2-C3-C4-C5 83°; C3-C4-C5-C6 -93°; N2-C3-C10-C11 -157° | 0.4
4: H17-O1-N2-C3 -178°; N2-C3-C4-C5 -95°; C3-C4-C5-C6 37°; N2-C3-C10-C11 162° | 0.7
5: H17-O1-N2-C3 179°; N2-C3-C4-C5 92°; C3-C4-C5-C6 -57°; N2-C3-C10-C11 20° | 0.9

**O/N=C(/Cc1cccs1)OC(F)(F)F**

1: H15-O1-N2-C3 180°; N2-C3-C4-C5 -111°; C3-C4-C5-C6 -120°; N2-C3-O10-C11 -129°; C3-O10-C11-F12 164° | 0.0
2: H15-O1-N2-C3 179°; N2-C3-C4-C5 118°; C3-C4-C5-C6 95°; N2-C3-O10-C11 -66°; C3-O10-C11-F12 -132° | 1.1
3: H15-O1-N2-C3 179°; N2-C3-C4-C5 -107°; C3-C4-C5-C6 39°; N2-C3-O10-C11 -139°; C3-O10-C11-F12 46° | 1.2